Electron affinities of radicals (calculated, isolated molecules, 298.15 K, ±2 kJ/mol)

| radical | anion | electron affinity (kJ/mol) |
| --- | --- | --- |
| CSCNC(=O)[C](N)C(C)C | CSCNC(=O)[C-](N)C(C)C | 128 |
| CSCNC(=O)[C](N)Cc1ccccc1 | CSCNC(=O)[C-](N)Cc1ccccc1 | 142 |
| CSCNC(=O)[C](N)C1CO1 | CSCNC(=O)[C-](N)C1CO1 | 154 |
| CSCNC(=O)[C](N)CO | CSCNC(=O)[C-](N)CO | 156 |
| CSCNC(=O)[C](N)CF | CSCNC(=O)[C-](N)CF | 168 |
| CSCNC(=O)C([NH])Cc1ccccc1 | CSCNC(=O)C([NH-])Cc1ccccc1 | 181 |
| CSCNC(=O)C([NH])CF | CSCNC(=O)C([NH-])CF | 184 |
| CSCNC(=O)C([NH])C1CO1 | CSCNC(=O)C([NH-])C1CO1 | 187 |
| CSCNC(=O)C([NH])C(N)=O | CSCNC(=O)C([NH-])C(N)=O | 197 |
| CSCNC(=O)[C](N)C(N)=O | CSCNC(=O)[C-](N)C(N)=O | 199 |
| CSCNC(=O)[C](N)C(F)(F)F | CSCNC(=O)[C-](N)C(F)(F)F | 207 |
| CSCNC(=O)C([NH])CO | CSCNC(=O)C([NH-])CO | 209 |
| CSCNC(=O)[C](N)C(=O)O | CSCNC(=O)[C-](N)C(=O)O | 238 |
| CSC[N]C(=O)C(N)C(C)C | CSC[N-]C(=O)C(N)C(C)C | 298 |
| CSC[N]C(=O)C(N)CF | CSC[N-]C(=O)C(N)CF | 307 |
| CSC[N]C(=O)C(N)Cc1ccccc1 | CSC[N-]C(=O)C(N)Cc1ccccc1 | 307 |
| CSC[N]C(=O)C(N)C1CO1 | CSC[N-]C(=O)C(N)C1CO1 | 314 |
| CSC[N]C(=O)C(N)CO | CSC[N-]C(=O)C(N)CO | 314 |
| CSC[N]C(=O)C(N)C(N)=O | CSC[N-]C(=O)C(N)C(N)=O | 329 |
| CSC[N]C(=O)C(N)C(F)(F)F | CSC[N-]C(=O)C(N)C(F)(F)F | 333 |
| CSCNC(=O)C(N)C([NH])=O | CSCNC(=O)C(N)C([NH-])=O | 345 |
| CSC[N]C(=O)C(N)C(=O)O | CSC[N-]C(=O)C(N)C(=O)O | 378 |